# Bond lengths and angles (calculated, gas phase, atoms numbered as in the SMILES, hydrogens last)

## Cc1ccc(CO)c2c1CCO2

bond: length (Å)
C1-C2: 1.501
C2:C3: 1.397
C3:C4: 1.395
C4:C5: 1.393
C5-C6: 1.501
C6-O7: 1.420
C5:C8: 1.387
C8:C9: 1.383
C9-C10: 1.505
C10-C11: 1.535
C11-O12: 1.447
C9:C2: 1.390
O12-C8: 1.370

angle: value (degrees)
C1-C2-C3: 122.0
C1-C2-C9: 120.9
C3-C2-C9: 117.1
C2-C3-C4: 121.4
C3-C4-C5: 121.9
C4-C5-C6: 124.0
C4-C5-C8: 115.5
C6-C5-C8: 120.5
C5-C6-O7: 112.7
C5-C8-C9: 123.7
C5-C8-O12: 123.1
C9-C8-O12: 113.3
C8-C9-C10: 107.9
C8-C9-C2: 120.5

## Cc1ccc(COc2ccccc2CN)nc1Oc1ccccc1

bond: length (Å)
C1-C2: 1.497
C2:C3: 1.384
C3:C4: 1.394
C4:C5: 1.385
C5-C6: 1.512
C6-O7: 1.406
O7-C8: 1.366
C8:C9: 1.389
C9:C10: 1.396
C10:C11: 1.386
C11:C12: 1.395
C12:C13: 1.387
C13-C14: 1.508
C14-N15: 1.464
C5:N16: 1.337
N16:C17: 1.317
C17-O18: 1.361
O18-C19: 1.386
C19:C20: 1.389
C20:C21: 1.389
C21:C22: 1.392
C22:C23: 1.390
C23:C24: 1.391
C17:C2: 1.403
C24:C19: 1.386
C13:C8: 1.403

angle: value (degrees)
C1-C2-C3: 123.5
C1-C2-C17: 120.9
C3-C2-C17: 115.6
C2-C3-C4: 120.3
C3-C4-C5: 118.4
C4-C5-C6: 120.4
C4-C5-N16: 122.6
C6-C5-N16: 117.0
C5-C6-O7: 113.5
C6-O7-C8: 118.2
O7-C8-C9: 124.3
O7-C8-C13: 114.6
C9-C8-C13: 121.1
C8-C9-C10: 119.4

## Cc1ccc(CS(=O)(=O)Nc2cccnc2)cc1

bond: length (Å)
C1-C2: 1.502
C2:C3: 1.393
C3:C4: 1.391
C4:C5: 1.393
C5-C6: 1.499
C6-S7: 1.787
S7=O8: 1.426
S7=O9: 1.425
S7-N10: 1.648
N10-C11: 1.416
C11:C12: 1.391
C12:C13: 1.388
C13:C14: 1.389
C14:N15: 1.336
N15:C16: 1.330
C5:C17: 1.396
C17:C18: 1.388
C18:C2: 1.397
C16:C11: 1.396

angle: value (degrees)
C1-C2-C3: 121.1
C1-C2-C18: 120.7
C3-C2-C18: 118.2
C2-C3-C4: 120.9
C3-C4-C5: 120.6
C4-C5-C6: 119.9
C4-C5-C17: 118.8
C6-C5-C17: 121.3
C5-C6-S7: 113.0
C6-S7-O8: 106.9
C6-S7-O9: 108.7
C6-S7-N10: 105.7
O8-S7-O9: 121.5
O8-S7-N10: 108.1

## Cc1ccc(CS(C)(=O)=O)c(NN)c1N(C)C

bond: length (Å)
C1-C2: 1.505
C2:C3: 1.394
C3:C4: 1.386
C4:C5: 1.392
C5-C6: 1.502
C6-S7: 1.787
S7-C8: 1.763
S7=O9: 1.437
S7=O10: 1.435
C5:C11: 1.402
C11-N12: 1.414
N12-N13: 1.437
C11:C14: 1.411
C14-N15: 1.434
N15-C16: 1.453
N15-C17: 1.455
C14:C2: 1.402

angle: value (degrees)
C1-C2-C3: 118.7
C1-C2-C14: 122.8
C3-C2-C14: 118.5
C2-C3-C4: 121.4
C3-C4-C5: 120.8
C4-C5-C6: 120.1
C4-C5-C11: 118.7
C6-C5-C11: 121.1
C5-C6-S7: 115.1
C6-S7-C8: 105.4
C6-S7-O9: 108.0
C6-S7-O10: 107.2
C8-S7-O9: 107.6
C8-S7-O10: 108.5

## Cc1ccc(CSc2cccc3ccccc23)[nH]1

bond: length (Å)
C1-C2: 1.488
C2:C3: 1.375
C3:C4: 1.423
C4:C5: 1.375
C5-C6: 1.479
C6-S7: 1.840
S7-C8: 1.773
C8:C9: 1.377
C9:C10: 1.411
C10:C11: 1.370
C11:C12: 1.417
C12:C13: 1.418
C13:C14: 1.370
C14:C15: 1.412
C15:C16: 1.371
C16:C17: 1.417
C5:N18: 1.375
N18:C2: 1.370
C17:C8: 1.431
C17:C12: 1.423

angle: value (degrees)
C1-C2-C3: 131.4
C1-C2-N18: 121.5
C3-C2-N18: 107.1
C2-C3-C4: 107.8
C3-C4-C5: 107.5
C4-C5-C6: 131.3
C4-C5-N18: 107.1
C6-C5-N18: 121.5
C5-C6-S7: 115.0
C6-S7-C8: 99.9
S7-C8-C9: 118.6
S7-C8-C17: 121.3
C9-C8-C17: 120.0
C8-C9-C10: 121.1

## Cc1ccc(Cc2[nH]cnc2C(=O)O)c(C(=O)O)c1/C=N\O

bond: length (Å)
C1-C2: 1.504
C2:C3: 1.394
C3:C4: 1.384
C4:C5: 1.395
C5-C6: 1.514
C6-C7: 1.492
C7:N8: 1.366
N8:C9: 1.359
C9:N10: 1.310
N10:C11: 1.379
C11-C12: 1.469
C12=O13: 1.207
C12-O14: 1.340
C5:C15: 1.399
C15-C16: 1.489
C16=O17: 1.212
C16-O18: 1.338
C15:C19: 1.408
C19-C20: 1.480
C20=N21: 1.277
N21-O22: 1.402
C19:C2: 1.400
C11:C7: 1.373

angle: value (degrees)
C1-C2-C3: 120.1
C1-C2-C19: 121.1
C3-C2-C19: 118.7
C2-C3-C4: 121.3
C3-C4-C5: 120.8
C4-C5-C6: 117.4
C4-C5-C15: 118.7
C6-C5-C15: 123.9
C5-C6-C7: 111.3
C6-C7-N8: 123.3
C6-C7-C11: 132.1
N8-C7-C11: 104.6
C7-N8-C9: 108.0
N8-C9-N10: 111.6